Conformers of FC[C@@H](Cl)Br, calculated (gas phase, atoms numbered as in the SMILES, hydrogens last, from a machine-learned potential, ±0.004 eV):

| conformer | shape | relative energy (eV) |
| --- | --- | --- |
| 1 | F1-C2-C3-Cl4 63° | 0.000 |
| 2 | F1-C2-C3-Cl4 -62° | 0.067 |